Tautomers (calculated, isolated molecules, 298.15 K, ±1.6 kJ/mol)

tautomer A	tautomer B	ΔH (A to B) (kJ/mol)	ΔG (A to B) (kJ/mol)	B at equilibrium (%)
C=C(O)P(C)C	CC(=O)P(C)C	-35	-37	>99
CNC(O)C(=N)CF	CNC(=O)C(N)CF	-91	-95	>99
CN=C(O)C(N)CF	CNC(=O)C(N)CF	-55	-57	>99
CNC(O)=C(N)CF	CNC(=O)C(N)CF	-99	-101	>99
CNC(O)C(N)=CF	CNC(=O)C(N)CF	-110	-113	>99
C=C(O)COCC1CC1	CC(=O)COCC1CC1	-41	-45	>99
CC(O)=COCC1CC1	CC(=O)COCC1CC1	-29	-31	>99
CC(=O)c1ns[nH]c1=S	CC(=O)c1nsnc1S	-77	-74	>99
C=C(O)c1ns[nH]c1=S	CC(=O)c1nsnc1S	-91	-94	>99
C=C(O)c1nsnc1S	CC(=O)c1nsnc1S	-48	-49	>99